Bond dissociation enthalpies (calculated, isolated molecules, 298.15 K, some bonds left out, machine-learned potential, ±0.5 kcal/mol):

COCC(=O)NC(N)(OC#N)C(N)c1nnn[nH]1

bond: radicals formed; bond dissociation enthalpy (kcal/mol)
- C-O: COCC(=O)N[C](N)C(N)c1nnn[nH]1 + N#C[O]; 63.6
- C-C: COCC(=O)N[C](N)OC#N + N[CH]c1nnn[nH]1; 75.7
- C-O: methoxy radical (C[O]) + [CH2]C(=O)NC(N)(OC#N)C(N)c1nnn[nH]1; 81.2
- C-N: COCC(=O)NC(N)([CH]c1nnn[nH]1)OC#N + amino radical ([NH2]); 84.1
- C-O: methyl radical ([CH3]) + N#COC(N)(NC(=O)C[O])C(N)c1nnn[nH]1; 84.5
- C-H: CO[CH]C(=O)NC(N)(OC#N)C(N)c1nnn[nH]1 + hydrogen atom ([H]); 86.7
- C-C: [CH2]OC + N#COC(N)(N[C]=O)C(N)c1nnn[nH]1; 86.9
- C-H: COCC(=O)NC(N)(OC#N)[C](N)c1nnn[nH]1 + hydrogen atom ([H]); 87.1
- C-N: COCC(=O)N[C](OC#N)C(N)c1nnn[nH]1 + amino radical ([NH2]); 93.6
- C-N: COC[C]=O + N#COC([NH])(N)C(N)c1nnn[nH]1; 97.9
- C-H: [CH2]OCC(=O)NC(N)(OC#N)C(N)c1nnn[nH]1 + hydrogen atom ([H]); 98.6
- C-N: COCC([NH])=O + N#CO[C](N)C(N)c1nnn[nH]1; 101.2
- N-H: COCC(=O)NC(N)(OC#N)C([NH])c1nnn[nH]1 + hydrogen atom ([H]); 103.2
- N-H: COCC(=O)NC([NH])(OC#N)C(N)c1nnn[nH]1 + hydrogen atom ([H]); 107.0
- C-O: COCC(=O)NC(N)([O])C(N)c1nnn[nH]1 + [C]#N; 107.5
- N-H: COCC(=O)[N]C(N)(OC#N)C(N)c1nnn[nH]1 + hydrogen atom ([H]); 111.6
- N-H: COCC(=O)NC(N)(OC#N)C(N)C1=NN=N[N]1 + hydrogen atom ([H]); 116.2

C#Cc1ccncc1C#N

- C-H: C#Cc1c[c]ncc1C#N + hydrogen atom ([H]); 108.4
- C-H: C#Cc1ccn[c]c1C#N + hydrogen atom ([H]); 108.9
- C-H: C#Cc1[c]cncc1C#N + hydrogen atom ([H]); 115.1
- C-C: C#Cc1[c]cncc1 + [C]#N; 133.1
- C-H: [C]#Cc1ccncc1C#N + hydrogen atom ([H]); 134.4
- C-C: [C]#C + N#Cc1[c]ccnc1; 139.4

ClC1CCC2CCC12

- C-Cl: chlorine atom ([Cl]) + [CH]1CCC2CCC12; 84.8
- C-H: Cl[C]1CCC2CCC12 + hydrogen atom ([H]); 95.7
- C-H: ClC1[CH]CC2CCC12 + hydrogen atom ([H]); 98.0
- C-H: ClC1C[CH]C2CCC12 + hydrogen atom ([H]); 98.3
- C-H: ClC1CCC2C[CH]C12 + hydrogen atom ([H]); 98.9
- C-H: ClC1CCC2[CH]CC12 + hydrogen atom ([H]); 99.1
- C-H: ClC1CCC2CC[C]12 + hydrogen atom ([H]); 102.4
- C-H: ClC1CC[C]2CCC21 + hydrogen atom ([H]); 102.8

O=C(O)CC1CCOC1=O

- C-C: [CH2]C(=O)O + O=C1[CH]CCO1; 82.3
- C-H: O=C(O)C[C]1CCOC1=O + hydrogen atom ([H]); 92.9
- C-C: O=[C]O + [CH2]C1CCOC1=O; 94.2
- C-H: O=C(O)[CH]C1CCOC1=O + hydrogen atom ([H]); 95.8
- C-H: O=C(O)CC1C[CH]OC1=O + hydrogen atom ([H]); 97.6
- C-H: O=C(O)CC1[CH]COC1=O + hydrogen atom ([H]); 99.8
- C-O: O=[C]CC1CCOC1=O + hydroxyl radical ([OH]); 110.1
- O-H: [O]C(=O)CC1CCOC1=O + hydrogen atom ([H]); 110.7

O=C(O)n1cnnn1

- C-N: O=[C]O + C1=NN=N[N]1; 99.4
- C-O: O=[C]n1cnnn1 + hydroxyl radical ([OH]); 112.9
- O-H: [O]C(=O)n1cnnn1 + hydrogen atom ([H]); 114.6
- C-H: O=C(O)n1[c]nnn1 + hydrogen atom ([H]); 123.1